Computed conformers (isolated molecules, atoms numbered as in the SMILES, hydrogens last, ±0.4 kJ/mol)

COc1ccc(C/C(=N\O)c2ccco2)cc1

conformer	shape	energy above the lowest (kJ/mol)
1	C1-O2-C3-C4 -179°; C5-C6-C7-C8 -70°; C6-C7-C8-N9 99°; C8-N9-O10-H25 177°; C7-C8-C11-C12 164°	0.0
2	C1-O2-C3-C4 0°; C5-C6-C7-C8 113°; C6-C7-C8-N9 102°; C8-N9-O10-H25 177°; C7-C8-C11-C12 165°	0.2
3	C1-O2-C3-C4 0°; C5-C6-C7-C8 84°; C6-C7-C8-N9 -96°; C8-N9-O10-H25 -177°; C7-C8-C11-C12 -159°	0.3
4	C1-O2-C3-C4 0°; C5-C6-C7-C8 100°; C6-C7-C8-N9 96°; C8-N9-O10-H25 178°; C7-C8-C11-C12 174°	0.4
5	C1-O2-C3-C4 0°; C5-C6-C7-C8 92°; C6-C7-C8-N9 -93°; C8-N9-O10-H25 -178°; C7-C8-C11-C12 -161°	0.5

COc1ccc(C/C(=N\O)c2ccncc2)cc1

conformer	shape	energy above the lowest (kJ/mol)
1	C1-O2-C3-C4 0°; C5-C6-C7-C8 43°; C6-C7-C8-N9 -98°; C8-N9-O10-H26 -178°; C7-C8-C11-C12 -16°	0.0
2	C1-O2-C3-C4 0°; C5-C6-C7-C8 138°; C6-C7-C8-N9 99°; C8-N9-O10-H26 179°; C7-C8-C11-C12 -166°	0.2
3	C1-O2-C3-C4 -1°; C5-C6-C7-C8 133°; C6-C7-C8-N9 98°; C8-N9-O10-H26 178°; C7-C8-C11-C12 -166°	0.2
4	C1-O2-C3-C4 1°; C5-C6-C7-C8 142°; C6-C7-C8-N9 97°; C8-N9-O10-H26 179°; C7-C8-C11-C12 17°	0.2

COc1ccc(C/C(C#N)=N/O)cc1

conformer	shape	energy above the lowest (kJ/mol)
1	C1-O2-C3-C4 1°; C5-C6-C7-C8 -100°; C6-C7-C8-C9 64°; C8-N11-O12-H22 180°	0.0
2	C1-O2-C3-C4 2°; C5-C6-C7-C8 -93°; C6-C7-C8-C9 64°; C8-N11-O12-H22 180°	0.1
3	C1-O2-C3-C4 1°; C5-C6-C7-C8 -113°; C6-C7-C8-C9 64°; C8-N11-O12-H22 179°	0.2
4	C1-O2-C3-C4 180°; C5-C6-C7-C8 99°; C6-C7-C8-C9 -64°; C8-N11-O12-H22 -180°	0.8

COc1ccc(C/C(C#N)=N\O)cc1

conformer	shape	energy above the lowest (kJ/mol)
1	C1-O2-C3-C4 2°; C5-C6-C7-C8 -87°; C6-C7-C8-C9 80°; C8-N11-O12-H22 -179°	0.0
2	C1-O2-C3-C4 0°; C5-C6-C7-C8 100°; C6-C7-C8-C9 -77°; C8-N11-O12-H22 179°	0.0
3	C1-O2-C3-C4 2°; C5-C6-C7-C8 -90°; C6-C7-C8-C9 -81°; C8-N11-O12-H22 178°	0.7
4	C1-O2-C3-C4 2°; C5-C6-C7-C8 -81°; C6-C7-C8-C9 -14°; C8-N11-O12-H22 -179°	3.7

COc1ccc(C/C(CC#N)=N/O)cc1

conformer	shape	energy above the lowest (kJ/mol)
1	C1-O2-C3-C4 0°; C5-C6-C7-C8 -111°; C6-C7-C8-C9 61°; C7-C8-C9-C10 36°; C8-N12-O13-H25 178°	0.0
2	C1-O2-C3-C4 179°; C5-C6-C7-C8 65°; C6-C7-C8-C9 63°; C7-C8-C9-C10 31°; C8-N12-O13-H25 178°	0.0
3	C1-O2-C3-C4 -1°; C5-C6-C7-C8 -69°; C6-C7-C8-C9 -62°; C7-C8-C9-C10 -35°; C8-N12-O13-H25 -177°	1.3

COc1ccc(C/C(CC(=O)O)=N\O)cc1

conformer	shape	energy above the lowest (kJ/mol)
1	C1-O2-C3-C4 -180°; C5-C6-C7-C8 -73°; C6-C7-C8-C9 -32°; C7-C8-C9-C10 -62°; C8-C9-C10-O11 -3°	0.0
2	C1-O2-C3-C4 179°; C5-C6-C7-C8 65°; C6-C7-C8-C9 67°; C7-C8-C9-C10 67°; C8-C9-C10-O11 -2°	1.4
3	C1-O2-C3-C4 180°; C5-C6-C7-C8 113°; C6-C7-C8-C9 -72°; C7-C8-C9-C10 -68°; C8-C9-C10-O11 -1°	1.8